## Geometry and vibrations, calculated (isolated molecules, Å, at the energy minimum)

### CO[C@@]1(C(F)(F)F)N[C@](O)(NCC(C)=O)[C@@H](Cl)O1, C8H12ClF3N2O4

Frequencies (harmonic, cm-1): 42, 46, 60, 69, 76, 81, 104, 134, 140, 163, 196, 210, 238, 244, 272, 302, 308, 324, 341, 376, 388, 410, 429, 458, 480, 515, 550, 560, 599, 618, 656, 666, 702, 745, 781, 801, 846, 859, 897, 941, 983, 1007, 1053, 1075, 1096, 1120, 1128, 1163, 1182, 1189, 1205, 1212, 1214, 1224, 1249, 1250, 1297, 1328, 1349, 1369, 1380, 1400, 1404, 1432, 1468, 1474, 1485, 1488, 1503, 1519, 1531, 1779, 3038, 3042, 3060, 3106, 3112, 3114, 3142, 3164, 3175, 3508, 3591, 3784
Zero-point energy: 580.3 kJ/mol
Entropy at 298.15 K (vibrations below 60 cm^-1 counted as 60): 582.1 J/(mol K)
Rotational constants (GHz): 0.426, 0.391, 0.272

30
CO[C@@]1(C(F)(F)F)N[C@](O)(NCC(C)=O)[C@@H](Cl)O1 C8H12ClF3N2O4
C -2.399 -2.106 1.305
O -2.456 -0.685 1.169
C -1.601 -0.142 0.251
C -1.973 1.356 0.215
F -1.262 1.977 -0.737
F -1.687 1.943 1.377
F -3.256 1.547 -0.049
N -0.193 -0.271 0.503
C 0.430 -1.124 -0.471
O 0.467 -2.436 0.013
N 1.768 -0.756 -0.868
C 2.011 0.672 -0.913
C 2.283 1.281 0.456
C 2.169 2.773 0.559
O 2.593 0.577 1.392
C -0.567 -0.938 -1.639
Cl -0.699 -2.374 -2.655
O -1.806 -0.663 -1.045
H -3.164 -2.355 2.030
H -1.423 -2.429 1.661
H -2.613 -2.587 0.353
H 0.060 -0.447 1.464
H 0.758 -3.005 -0.709
H 2.395 -1.162 -0.182
H 1.176 1.196 -1.376
H 2.889 0.872 -1.533
H 2.624 3.124 1.479
H 1.109 3.034 0.552
H 2.628 3.257 -0.303
H -0.261 -0.130 -2.300

### CO[C@@]1(C(F)(F)F)N[C@](O)(NCC(C)=O)[C@H](Cl)O1, C8H12ClF3N2O4

Frequencies (harmonic, cm-1): 20, 42, 48, 60, 66, 80, 104, 121, 149, 180, 191, 212, 236, 256, 271, 293, 326, 336, 360, 383, 416, 430, 440, 461, 493, 539, 565, 584, 609, 629, 636, 699, 748, 757, 791, 798, 836, 846, 880, 898, 974, 1011, 1023, 1069, 1077, 1097, 1114, 1140, 1175, 1188, 1213, 1218, 1230, 1237, 1245, 1260, 1285, 1309, 1335, 1362, 1375, 1401, 1436, 1462, 1474, 1483, 1486, 1497, 1514, 1521, 1544, 1774, 3037, 3047, 3061, 3102, 3117, 3147, 3166, 3167, 3172, 3510, 3556, 3750
Zero-point energy: 581.1 kJ/mol
Entropy at 298.15 K (vibrations below 60 cm^-1 counted as 60): 581.7 J/(mol K)
Rotational constants (GHz): 0.527, 0.292, 0.271

30
CO[C@@]1(C(F)(F)F)N[C@](O)(NCC(C)=O)[C@H](Cl)O1 C8H12ClF3N2O4
C -0.323 2.180 3.077
O -0.037 1.725 1.750
C -0.878 0.754 1.214
C -2.295 1.304 0.956
F -2.234 2.446 0.278
F -3.014 0.439 0.246
F -2.939 1.533 2.098
N -0.267 0.276 0.021
C 0.516 -0.894 0.455
O 1.714 -0.444 1.025
N 0.834 -1.840 -0.550
C 1.556 -1.309 -1.684
C 0.674 -0.758 -2.792
C 1.384 -0.253 -4.017
O -0.535 -0.764 -2.698
C -0.374 -1.461 1.584
Cl -1.614 -2.608 0.977
O -0.992 -0.338 2.130
H -0.557 1.345 3.733
H -1.145 2.893 3.071
H 0.582 2.673 3.415
H -0.943 -0.016 -0.678
H 1.571 0.469 1.303
H 0.002 -2.333 -0.842
H 2.183 -2.089 -2.122
H 2.235 -0.527 -1.344
H 2.174 0.444 -3.738
H 0.676 0.228 -4.683
H 1.856 -1.091 -4.531
H 0.191 -1.984 2.345

### O=C(/C=C/[C@@H](O)CF)CCl, C6H8ClFO2

Frequencies (harmonic, cm-1): 27, 50, 88, 94, 112, 159, 220, 260, 277, 344, 376, 445, 501, 550, 645, 664, 794, 854, 902, 910, 952, 993, 1013, 1056, 1117, 1126, 1187, 1214, 1243, 1275, 1278, 1304, 1337, 1364, 1412, 1444, 1471, 1505, 1694, 1755, 2995, 3068, 3088, 3135, 3168, 3177, 3214, 3833
Zero-point energy: 357.0 kJ/mol
Entropy at 298.15 K (vibrations below 60 cm^-1 counted as 60): 443.5 J/(mol K)
Rotational constants (GHz): 2.061, 0.443, 0.399

18
O=C(/C=C/[C@@H](O)CF)CCl C6H8ClFO2
O 1.278 -0.117 -2.528
C 1.223 0.700 -1.634
C 0.633 0.414 -0.305
C 0.077 -0.775 -0.066
C -0.541 -1.165 1.232
O -0.335 -0.148 2.186
C -2.022 -1.416 1.040
F -2.557 -1.804 2.264
C 1.810 2.082 -1.843
Cl 0.591 3.335 -1.496
H 0.665 1.176 0.459
H 0.058 -1.511 -0.862
H -0.083 -2.104 1.570
H -0.837 -0.386 2.970
H -2.525 -0.501 0.731
H -2.205 -2.215 0.323
H 2.644 2.248 -1.165
H 2.126 2.188 -2.874

### C[C@@H](N)[C@@]12O[C@H]1C[C@@H](C(F)F)C[C@@]2(Cl)Br, C9H13BrClF2NO

Frequencies (harmonic, cm-1): 47, 73, 90, 116, 144, 146, 205, 212, 218, 231, 246, 268, 278, 305, 322, 328, 388, 416, 434, 470, 502, 540, 544, 566, 609, 620, 734, 774, 821, 874, 887, 908, 938, 949, 995, 1015, 1038, 1046, 1071, 1103, 1117, 1127, 1139, 1151, 1172, 1188, 1247, 1250, 1282, 1294, 1316, 1344, 1354, 1388, 1398, 1400, 1408, 1431, 1436, 1464, 1484, 1500, 1511, 1514, 1660, 3045, 3059, 3066, 3089, 3090, 3097, 3123, 3140, 3141, 3149, 3156, 3484, 3567
Zero-point energy: 575.7 kJ/mol
Entropy at 298.15 K (vibrations below 60 cm^-1 counted as 60): 514.5 J/(mol K)
Rotational constants (GHz): 0.557, 0.307, 0.285

28
C[C@@H](N)[C@@]12O[C@H]1C[C@@H](C(F)F)C[C@@]2(Cl)Br C9H13BrClF2NO
C -2.502 1.060 1.523
C -1.593 0.316 0.543
N -1.525 0.922 -0.788
C -0.238 0.055 1.214
O -0.485 -0.918 2.243
C 0.376 -1.265 1.138
C 0.347 -1.810 -0.259
C 1.474 -0.865 -0.820
C 1.460 -0.914 -2.327
F 1.592 -2.198 -2.755
F 2.515 -0.220 -2.834
C 1.429 0.652 -0.407
C 0.918 1.018 1.022
Cl 2.185 0.837 2.254
Br 0.460 2.937 1.017
H -2.148 2.075 1.693
H -3.509 1.113 1.110
H -2.546 0.539 2.477
H -2.014 -0.680 0.407
H -2.426 0.806 -1.234
H -1.382 1.923 -0.704
H 1.383 -1.332 1.531
H 0.660 -2.846 -0.368
H -0.590 -1.656 -0.786
H 2.432 -1.282 -0.502
H 0.546 -0.503 -2.756
H 2.422 1.078 -0.530
H 0.762 1.157 -1.100